Conformers, calculated (gas phase, atoms numbered as in the SMILES, hydrogens last, ±0.1 kcal/mol)

**C#Cc1nc([C@@H]([C@H](CCl)[C@H](N)c2ccnc(CN)n2)N(C)C)no1**

conformer	shape	ΔE (kcal/mol)
1	N4-C5-C6-C7 -43°; C5-C6-C7-C8 -58°; C6-C7-C8-Cl9 -64°; C6-C7-C10-N11 35°; C7-C10-N11-H31 61°	0.00
2	N4-C5-C6-C7 160°; C5-C6-C7-C8 -50°; C6-C7-C8-Cl9 -51°; C6-C7-C10-N11 47°; C7-C10-N11-H31 55°	1.49
3	N4-C5-C6-C7 149°; C5-C6-C7-C8 -53°; C6-C7-C8-Cl9 -57°; C6-C7-C10-N11 -74°; C7-C10-N11-H31 63°; hydrogen bond N11-H···N20 2.09 Å	3.30
4	N4-C5-C6-C7 153°; C5-C6-C7-C8 -64°; C6-C7-C8-Cl9 176°; C6-C7-C10-N11 -147°; C7-C10-N11-H31 72°	3.52
5	N4-C5-C6-C7 -67°; C5-C6-C7-C8 -56°; C6-C7-C8-Cl9 87°; C6-C7-C10-N11 -166°; C7-C10-N11-H31 174°	4.13

**C#Cc1nc(C(C)(C)C(F)(F)F)cnc1Cc1ccc(CN)cc1**

conformer	shape	ΔE (kcal/mol)
1	N4-C5-C6-C7 59°; C5-C6-C9-F10 61°; N14-C15-C16-C17 91°; C15-C16-C17-C18 -68°; C19-C20-C21-N22 84°	0.00
2	N4-C5-C6-C7 60°; C5-C6-C9-F10 -60°; N14-C15-C16-C17 94°; C15-C16-C17-C18 -62°; C19-C20-C21-N22 149°	0.02
3	N4-C5-C6-C7 60°; C5-C6-C9-F10 -61°; N14-C15-C16-C17 -96°; C15-C16-C17-C18 -121°; C19-C20-C21-N22 -39°	0.02
4	N4-C5-C6-C7 -131°; C5-C6-C9-F10 -178°; N14-C15-C16-C17 97°; C15-C16-C17-C18 122°; C19-C20-C21-N22 -89°	0.13
5	N4-C5-C6-C7 -133°; C5-C6-C9-F10 -178°; N14-C15-C16-C17 86°; C15-C16-C17-C18 103°; C19-C20-C21-N22 88°	0.19